Calculated electron affinities of radicals (isolated molecules, 298.15 K, ±0.6 kcal/mol):

radical,anion,electron affinity (kcal/mol)
COC(=O)[C]1CCN(OC)C(=O)C1,COC(=O)[C-]1CCN(OC)C(=O)C1,44.4
COC(=O)C1[CH]C(=O)N(OC)CC1,COC(=O)C1[CH-]C(=O)N(OC)CC1,44.8
O=C(O)C(=O)[CH]CF,O=C(O)C(=O)[CH-]CF,73.4